Enthalpies of homolysis (calculated, gas phase, 298.15 K, ±0.5 kcal/mol):

CC(=O)OC1CSCS1

bond: radicals formed | enthalpy of homolysis (kcal/mol)
C-O: CC([O])=O + [CH]1CSCS1 | 80.4
C-H: CC(=O)OC1CS[CH]S1 + [H] | 87.4
C-H: CC(=O)OC1[CH]SCS1 + [H] | 90.5
C-C: [CH3] + O=[C]OC1CSCS1 | 94.5
C-O: C[C]=O + [O]C1CSCS1 | 95.4
C-H: CC(=O)O[C]1CSCS1 + [H] | 96.2
C-H: [CH2]C(=O)OC1CSCS1 + [H] | 98.6

CC(C)C1CSCS1

C-C: C[CH]C + [CH]1CSCS1 | 79.4
C-C: [CH3] + C[CH]C1CSCS1 | 86.1
C-H: CC(C)C1CS[CH]S1 + [H] | 86.3
C-H: CC(C)C1[CH]SCS1 + [H] | 90.9
C-H: CC(C)[C]1CSCS1 + [H] | 91.1
C-H: C[C](C)C1CSCS1 + [H] | 95.5
C-H: [CH2]C(C)C1CSCS1 + [H] | 101.3